**Geometry and vibrations of O=C1O[C@H](C2CC2)C[C@@H]1c1ccccc1, C13H14O2 (computed, gas phase, Å, at the energy minimum)**

29
O=C1O[C@H](C2CC2)C[C@@H]1c1ccccc1 C13H14O2
O -1.535 1.784 1.636
H -2.434 1.337 -4.329
C -1.502 1.515 -3.818
H 2.686 0.079 1.982
H -1.251 2.556 -3.676
H 1.369 -0.167 -1.146
H 1.183 1.399 0.711
H 0.278 1.892 -1.835
C 2.066 -1.452 3.352
C -0.919 1.401 0.687
C -1.113 0.561 -2.729
C -0.386 1.075 -1.534
O -1.333 1.620 -0.585
H 3.054 -1.579 3.771
C 0.400 0.635 0.663
H 0.629 0.940 -4.052
C 1.003 -2.213 3.823
H -0.182 -0.909 -0.725
H -0.543 -0.289 -4.703
H 1.160 -2.935 4.612
C 0.380 0.027 -0.738
C 1.858 -0.518 2.342
C 0.591 -0.335 1.791
C -0.470 -1.102 2.271
H -1.785 -0.263 -2.530
C -0.265 -2.035 3.280
C -0.377 0.546 -4.041
H -1.465 -0.956 1.872
H -1.098 -2.616 3.649

Harmonic vibrations (cm^-1): 25, 46, 59, 99, 112, 165, 194, 248, 280, 312, 392, 409, 433, 456, 514, 593, 626, 628, 658, 708, 723, 768, 782, 815, 839, 855, 861, 908, 926, 940, 960, 981, 986, 1006, 1020, 1027, 1051, 1055, 1068, 1080, 1102, 1108, 1133, 1163, 1174, 1198, 1202, 1204, 1220, 1226, 1232, 1278, 1304, 1321, 1341, 1357, 1362, 1385, 1461, 1477, 1488, 1497, 1523, 1537, 1634, 1656, 1846, 3016, 3029, 3056, 3128, 3146, 3152, 3169, 3169, 3179, 3189, 3198, 3209, 3235, 3248
Zero-point energy: 151.8 kcal/mol
Entropy at 298.15 K (vibrations below 60 cm^-1 counted as 60): 472.7 J/(mol K)
Rotational constants (GHz): 1.468, 0.305, 0.282